Geometry, calculated (gas phase, Å, at the energy minimum):

39
C13H23NO2
H 1.2016 1.8095 -1.4429
C 0.3845 -0.0408 -2.1804
N 3.2769 0.3724 -0.8111
O -0.0948 -1.4784 0.7954
H 1.2469 1.4372 0.8805
H 2.8328 -0.3587 1.1323
H -4.7573 1.7879 2.4711
H 1.1765 -0.6586 -4.0552
H -1.9114 -1.2756 2.6120
C -0.0027 -0.2775 0.9565
C 0.5357 1.0247 -1.0865
H 4.4159 0.0849 -2.5012
C -4.3773 0.7783 2.3419
H -1.2680 1.4067 1.3118
C 1.5772 -0.2404 -3.1297
C -0.9819 0.4828 1.8239
C 2.3722 -0.2516 0.1460
C 2.6909 -1.1776 -2.6544
C 1.0744 0.5420 0.2752
H -5.1783 0.0661 2.5687
C -3.1325 -0.5097 0.9909
C 3.7981 -0.5210 -1.8359
O -3.9791 0.6295 0.9883
H 2.2443 -2.0050 -2.0986
H 2.1193 -1.2588 -0.1788
H -0.4643 0.2583 -2.7982
H 4.4413 -1.3134 -1.4264
C -3.1263 0.4688 3.1772
H -0.4377 1.4908 -0.9119
H -2.6049 -0.5453 0.0407
C -2.2172 -0.3151 2.2032
H -0.4285 0.7974 2.7157
H -2.6391 1.3870 3.5031
H 3.1728 -1.6340 -3.5214
H -3.7308 -1.4214 1.0989
H 4.0368 0.8367 -0.3385
H 0.1069 -1.0017 -1.7379
H -3.3728 -0.1105 4.0647
H 2.0000 0.7340 -3.3887

Structure: O=C(C[C@H]1CCOC1)[C@@H]1CCCCCNC1

33
C13H14ClN3OS
H -3.4549 3.6063 -0.3231
C 1.0498 0.4183 -0.3330
H -0.8410 2.7717 3.2634
C 0.9115 -1.0505 -0.4597
N -0.1514 -1.7006 -0.8684
N 1.9687 -1.8552 -0.1414
H 1.7246 -6.4708 -0.4862
C 0.0326 -5.2529 -1.0147
C 0.2240 -3.0265 -0.8184
C -0.0902 2.6851 -0.1721
N -0.5460 -4.0656 -1.1509
H -1.1653 4.5299 -0.4593
C 1.3490 -5.4611 -0.5609
S -2.5717 3.3513 1.8234
C -2.6054 3.0334 0.0454
H 3.1648 -4.5163 0.1327
O 2.1219 0.8731 0.0213
H 2.8540 -1.5123 0.1887
H 0.7898 3.1410 -0.6304
C 1.5545 -3.1408 -0.3589
H -0.5746 -6.1085 -1.2796
H 0.3347 3.8887 1.5380
H -2.8237 1.9781 -0.1185
Cl -1.2908 0.6879 2.3197
H 0.9825 2.2595 1.6580
C -0.1528 1.2457 -0.6811
C -1.0617 2.4857 2.2387
C -1.3197 3.4652 -0.6449
H -0.2083 1.2539 -1.7755
H -1.0359 0.7035 -0.3511
C 0.1153 2.8363 1.3408
C 2.1512 -4.3877 -0.2180
H -1.4356 3.3342 -1.7239

Structure: O=C(C[C@H]1CCS[C@@H](Cl)C1)c1nc2ncccc2[nH]1

33
C12H18OS2
C -1.3392 2.0795 0.6939
C 2.2377 -1.0009 1.0777
H -2.4481 -0.4726 -2.9786
C -0.1857 -0.2782 0.8820
C 2.9447 -1.0942 -1.2776
C 2.2531 -1.8844 -0.1695
H 1.2489 -2.1852 -0.4682
H 1.3482 0.8321 1.7938
H -1.1388 2.1252 1.7654
C -2.6536 0.3927 0.2880
H 2.8257 -2.7875 0.0459
H -2.9089 1.1583 -2.4751
H -3.5375 2.2733 1.1664
H 4.3100 -1.2786 1.6423
H -2.9602 -1.4031 -0.8201
C -2.8499 1.9250 0.4005
C -3.1879 -0.3417 -0.9230
C -2.4656 0.2218 -2.1420
H 1.9533 -1.5880 1.9513
C 3.6728 -0.5032 1.2208
H 3.4037 -1.7443 -2.0178
H -0.7971 2.8722 0.1855
H 3.7491 0.3891 1.8399
C -1.1372 0.6406 0.1571
O -0.5748 -1.2980 1.4093
H -4.2685 -0.2312 -1.0282
H 2.2497 -0.4278 -1.7854
H -3.1232 2.3745 -0.5529
S 4.2439 -0.0997 -0.4649
C 1.2615 0.1600 0.9330
H -2.8785 -0.1237 1.2199
S -0.7457 0.5302 -1.6251
H 1.4980 0.7674 0.0560

Structure: O=C(C[C@H]1CCSC1)[C@]12CC[C@H]1CCS2